**Effects of one substituent (computed, gas phase)**

**Length of the C-C bond**

substituent: molecule, length of the C-C bond (Å)
dimethylphosphino: CP(C)C#CCN, 1.469
acetyl: CC(=O)C#CCN, 1.469
4-fluorophenyl: NCC#Cc1ccc(F)cc1, 1.469
H: C#CCN (aminomethylacetylene), 1.470
isopropyl: CC(C)C#CCN, 1.470
allyl: C=CCC#CCN, 1.470
chloromethyl: NCC#CCCl, 1.470
cyanomethyl: N#CCC#CCN, 1.471

substituent: molecule, length of the C-C bond (Å)
benzyl: CS(=O)(=O)CC(=O)NCCc1ccccc1, 1.516
aminomethyl: CS(=O)(=O)CC(=O)NCCN, 1.516
nitro: CS(=O)(=O)CC(=O)NC[N+](=O)[O-], 1.517
dimethylamino: CN(C)CNC(=O)CS(C)(=O)=O, 1.518
hydroxy: CS(=O)(=O)CC(=O)NCO, 1.519
hydroxymethyl: CS(=O)(=O)CC(=O)NCCO, 1.519
acetamido: CC(=O)NCNC(=O)CS(C)(=O)=O, 1.519
tert-butyl: CC(C)(C)CNC(=O)CS(C)(=O)=O, 1.520
acetyl: CC(=O)CNC(=O)CS(C)(=O)=O, 1.520
formyl: CS(=O)(=O)CC(=O)NCC=O, 1.520
fluoro: CS(=O)(=O)CC(=O)NCF, 1.520
methoxy: COCNC(=O)CS(C)(=O)=O, 1.521
phenyl: CS(=O)(=O)CC(=O)NCc1ccccc1, 1.521
chloro: CS(=O)(=O)CC(=O)NCCl, 1.521
vinyl: C=CCNC(=O)CS(C)(=O)=O, 1.521
mercapto: CS(=O)(=O)CC(=O)NCS, 1.522
amino: CS(=O)(=O)CC(=O)NCN, 1.523
cyclopropyl: CS(=O)(=O)CC(=O)NCC1CC1, 1.523
isopropyl: CC(C)CNC(=O)CS(C)(=O)=O, 1.523
H: CNC(=O)CS(C)(=O)=O, 1.524

**Length of the C=O bond**

substituent: molecule, length of the C=O bond (Å)
bromo: C=Cc1cccc(C(=O)NCBr)c1, 1.214
nitro: C=Cc1cccc(C(=O)NC[N+](=O)[O-])c1, 1.214
fluoro: C=Cc1cccc(C(=O)NCF)c1, 1.215
trifluoromethyl: C=Cc1cccc(C(=O)NCC(F)(F)F)c1, 1.217
cyano: C=Cc1cccc(C(=O)NCC#N)c1, 1.218
methylsulfonyl: C=Cc1cccc(C(=O)NCS(C)(=O)=O)c1, 1.219
methylthio: C=Cc1cccc(C(=O)NCSC)c1, 1.220
mercapto: C=Cc1cccc(C(=O)NCS)c1, 1.220
dimethylamino: C=Cc1cccc(C(=O)NCN(C)C)c1, 1.220
cyclopropyl: C=Cc1cccc(C(=O)NCC2CC2)c1, 1.221
tert-butyl: C=Cc1cccc(C(=O)NCC(C)(C)C)c1, 1.221
phenyl: C=Cc1cccc(C(=O)NCc2ccccc2)c1, 1.221
methyl: C=Cc1cccc(C(=O)NCC)c1, 1.221
isopropyl: C=Cc1cccc(C(=O)NCC(C)C)c1, 1.221
formyl: C=Cc1cccc(C(=O)NCC=O)c1, 1.221
carboxy: C=Cc1cccc(C(=O)NCC(=O)O)c1, 1.221
methoxycarbonyl: C=Cc1cccc(C(=O)NCC(=O)OC)c1, 1.222
acetyl: C=Cc1cccc(C(=O)NCC(C)=O)c1, 1.222
carbamoyl: C=Cc1cccc(C(=O)NCC(N)=O)c1, 1.227
hydroxymethyl: C=Cc1cccc(C(=O)NCCO)c1, 1.228